# Effects of one substituent (computed, gas phase, 298.15 K, from a machine-learned potential, ±0.5 kcal/mol)

## Bond dissociation enthalpy

| substituent | molecule | product | bond dissociation enthalpy (kcal/mol) |
| --- | --- | --- | --- |
| vinyl | C=CCCCCCC#N | C=C[CH]CCCCC#N + [H] | 85.2 |
| phenyl | N#CCCCCCc1ccccc1 | N#CCCCC[CH]c1ccccc1 + [H] | 88.8 |
| methylthio | CSCCCCCC#N | CS[CH]CCCCC#N + [H] | 92.4 |
| methoxycarbonyl | COC(=O)CCCCCC#N | COC(=O)[CH]CCCCC#N + [H] | 93.5 |
| carbamoyl | N#CCCCCCC(N)=O | N#CCCCC[CH]C(N)=O + [H] | 93.8 |
| hydroxy | N#CCCCCCO | N#CCCCC[CH]O + [H] | 94.9 |
| acetamido | CC(=O)NCCCCCC#N | CC(=O)N[CH]CCCCC#N + [H] | 95.5 |
| chloro | N#CCCCCCCl | N#CCCCC[CH]Cl + [H] | 97.7 |
| bromo | N#CCCCCCBr | N#CCCCC[CH]Br + [H] | 98.9 |
| fluoro | N#CCCCCCF | N#CCCCC[CH]F + [H] | 99.5 |
| tert-butyl | CC(C)(C)CCCCCC#N | CC(C)(C)[CH]CCCCC#N + [H] | 99.5 |
| trifluoromethyl | N#CCCCCCC(F)(F)F | N#CCCCC[CH]C(F)(F)F + [H] | 101.9 |

| substituent | molecule | product | bond dissociation enthalpy (kcal/mol) |
| --- | --- | --- | --- |
| 4-(trifluoromethyl)phenyl | FC(F)(F)c1ccc(C(Br)CCCl)cc1 | FC(F)(F)c1ccc([C](Br)CCCl)cc1 + [H] | 88.3 |
| dihydroxyboryl | OB(O)C(Br)CCCl | OB(O)[C](Br)CCCl + [H] | 91.3 |
| methoxy | COC(Br)CCCl | CO[C](Br)CCCl + [H] | 97.0 |
| 2-oxopropyl | CC(=O)CC(Br)CCCl | CC(=O)C[C](Br)CCCl + [H] | 97.5 |
| methyl | CC(Br)CCCl | C[C](Br)CCCl + [H] | 98.2 |
| H | ClCCCBr | ClCC[CH]Br + [H] | 99.4 |

## Proton affinity

| substituent | molecule | product | proton affinity (kcal/mol) |
| --- | --- | --- | --- |
| nitro | CSc1ccnc([N+](=O)[O-])n1 | CSc1ccnc([N+](=O)[O-])[nH+]1 | 205.1 |
| fluoro | CSc1ccnc(F)n1 | CSc1ccnc(F)[nH+]1 | 207.1 |
| bromo | CSc1ccnc(Br)n1 | CSc1ccnc(Br)[nH+]1 | 212.0 |
| methylsulfonyl | CSc1ccnc(S(C)(=O)=O)n1 | CSc1ccnc(S(C)(=O)=O)[nH+]1 | 212.4 |
| carboxy | CSc1ccnc(C(=O)O)n1 | CSc1ccnc(C(=O)O)[nH+]1 | 214.5 |
| H | CSc1ccncn1 | CSc1ccnc[nH+]1 | 215.5 |
| mercapto | CSc1ccnc(S)n1 | CSc1ccnc(S)[nH+]1 | 215.7 |
| vinyl | C=Cc1nccc(SC)n1 | C=Cc1nccc(SC)[nH+]1 | 220.4 |
| methoxy | COc1nccc(SC)n1 | COc1nccc(SC)[nH+]1 | 221.8 |
| hydroxymethyl | CSc1ccnc(CO)n1 | CSc1ccnc(CO)[nH+]1 | 222.1 |
| cyclopropyl | CSc1ccnc(C2CC2)n1 | CSc1ccnc(C2CC2)[nH+]1 | 222.2 |
| aminomethyl | CSc1ccnc(CN)n1 | CSc1ccnc(CN)[nH+]1 | 228.3 |